## Conformers, computed (isolated molecules, atoms numbered as in the SMILES, hydrogens last, ±0.004 eV)

### N#C[C@](O)(CCl)CCCO

conformer,shape,relative energy (eV)
1,C2-C3-O4-H11 55°; C2-C3-C5-Cl6 -64°; C2-C3-C7-C8 -80°; C3-C7-C8-C9 55°; C7-C8-C9-O10 -78°; hydrogen bond O4-H···O10 1.87 Å,0.000
2,C2-C3-O4-H11 69°; C2-C3-C5-Cl6 -58°; C2-C3-C7-C8 -51°; C3-C7-C8-C9 -75°; C7-C8-C9-O10 72°; hydrogen bond O4-H···O10 1.75 Å,0.019
3,C2-C3-O4-H11 -67°; C2-C3-C5-Cl6 66°; C2-C3-C7-C8 -46°; C3-C7-C8-C9 -56°; C7-C8-C9-O10 -52°; hydrogen bond O10-H···O4 2.13 Å,0.060
4,C2-C3-O4-H11 -68°; C2-C3-C5-Cl6 65°; C2-C3-C7-C8 -59°; C3-C7-C8-C9 -176°; C7-C8-C9-O10 -60°,0.084
5,C2-C3-O4-H11 -67°; C2-C3-C5-Cl6 64°; C2-C3-C7-C8 -174°; C3-C7-C8-C9 178°; C7-C8-C9-O10 63°,0.126

### S[C@]1(Cc2ccc3c4c(cnc3c2)CCSC4)CCCCOC1

conformer,shape,relative energy (eV)
1,H24-S1-C2-C3 54°; S1-C2-C3-C4 -68°; C2-C3-C4-C5 -87°,0.000
2,H24-S1-C2-C3 -69°; S1-C2-C3-C4 -70°; C2-C3-C4-C5 -94°,0.023
3,H24-S1-C2-C3 56°; S1-C2-C3-C4 58°; C2-C3-C4-C5 -89°,0.043
4,H24-S1-C2-C3 175°; S1-C2-C3-C4 178°; C2-C3-C4-C5 -82°,0.050
5,H24-S1-C2-C3 56°; S1-C2-C3-C4 -68°; C2-C3-C4-C5 -89°,0.088

### C=Cc1cc(N)oc1NC(C)=O

conformer,shape,relative energy (eV)
1,C1-C2-C3-C4 1°; C4-C5-N6-H17 23°; O7-C8-N9-C10 -87°; C8-N9-C10-C11 -5°,0.000
2,C1-C2-C3-C4 -3°; C4-C5-N6-H17 -21°; O7-C8-N9-C10 -82°; C8-N9-C10-C11 172°,0.082
3,C1-C2-C3-C4 3°; C4-C5-N6-H17 19°; O7-C8-N9-C10 82°; C8-N9-C10-C11 -174°,0.083
4,C1-C2-C3-C4 1°; C4-C5-N6-H17 -152°; O7-C8-N9-C10 88°; C8-N9-C10-C11 -178°,0.109

### CC(=O)[C@H](Br)CCC(C)(C)C

conformer,shape,relative energy (eV)
1,C1-C2-C4-Br5 -79°; C2-C4-C6-C7 -70°; C4-C6-C7-C8 180°; C6-C7-C8-C9 -62°,0.000
2,C1-C2-C4-Br5 -74°; C2-C4-C6-C7 -174°; C4-C6-C7-C8 -179°; C6-C7-C8-C9 -178°,0.015
3,C1-C2-C4-Br5 71°; C2-C4-C6-C7 -170°; C4-C6-C7-C8 -178°; C6-C7-C8-C9 -58°,0.027
4,C1-C2-C4-Br5 20°; C2-C4-C6-C7 59°; C4-C6-C7-C8 175°; C6-C7-C8-C9 -64°,0.051

### CC[C@H](C)[C@H](N)c1ccc2ccccc2c1

conformer,shape,relative energy (eV)
1,C1-C2-C3-C4 66°; C2-C3-C5-N6 -55°; C3-C5-N6-H27 -177°; C3-C5-C7-C8 67°,0.000
2,C1-C2-C3-C4 -63°; C2-C3-C5-N6 -170°; C3-C5-N6-H27 60°; C3-C5-C7-C8 -90°,0.004
3,C1-C2-C3-C4 -168°; C2-C3-C5-N6 -172°; C3-C5-N6-H27 175°; C3-C5-C7-C8 85°,0.012
4,C1-C2-C3-C4 -68°; C2-C3-C5-N6 -60°; C3-C5-N6-H27 -179°; C3-C5-C7-C8 63°,0.021
5,C1-C2-C3-C4 69°; C2-C3-C5-N6 -50°; C3-C5-N6-H27 -58°; C3-C5-C7-C8 -107°,0.055

### C=C(C)C(=O)CCC(=O)C#CC

conformer,shape,relative energy (eV)
1,C1-C2-C4-O5 176°; C2-C4-C6-C7 -169°; C4-C6-C7-C8 69°; C6-C7-C8-O9 9°,0.000
2,C1-C2-C4-O5 -177°; C2-C4-C6-C7 175°; C4-C6-C7-C8 -70°; C6-C7-C8-O9 -13°,0.000
3,C1-C2-C4-O5 180°; C2-C4-C6-C7 -180°; C4-C6-C7-C8 179°; C6-C7-C8-O9 0°,0.017
4,C1-C2-C4-O5 -179°; C2-C4-C6-C7 84°; C4-C6-C7-C8 -178°; C6-C7-C8-O9 5°,0.085